Conformers, computed (gas phase, atoms numbered as in the SMILES, hydrogens last, ±0.1 kcal/mol)

C[C@H]1CC[C@H](S(=O)(=O)NC(F)(F)C(F)F)C1:

{"conformer": "1", "shape": "C4-C5-S6-O7 62°; C5-S6-N9-C10 -92°; S6-N9-C10-F11 170°; N9-C10-C13-F14 -174°", "relative_energy_kcal_per_mol": 0.00}
{"conformer": "2", "shape": "C4-C5-S6-O7 170°; C5-S6-N9-C10 76°; S6-N9-C10-F11 -49°; N9-C10-C13-F14 60°", "relative_energy_kcal_per_mol": 0.54}
{"conformer": "3", "shape": "C4-C5-S6-O7 -71°; C5-S6-N9-C10 -92°; S6-N9-C10-F11 -69°; N9-C10-C13-F14 -65°", "relative_energy_kcal_per_mol": 0.98}
{"conformer": "4", "shape": "C4-C5-S6-O7 52°; C5-S6-N9-C10 -109°; S6-N9-C10-F11 61°; N9-C10-C13-F14 -172°", "relative_energy_kcal_per_mol": 1.01}
{"conformer": "5", "shape": "C4-C5-S6-O7 66°; C5-S6-N9-C10 107°; S6-N9-C10-F11 -177°; N9-C10-C13-F14 56°", "relative_energy_kcal_per_mol": 1.58}

C[C@@H]1CC[C@H](S(=O)(=O)Nc2cc3ccccc3nn2)CC1:

{"conformer": "1", "shape": "C4-C5-S6-O7 169°; C5-S6-N9-C10 -75°; S6-N9-C10-C11 -45°; C1 on C2 equatorial; S6 on C5 axial", "relative_energy_kcal_per_mol": 0.00}
{"conformer": "2", "shape": "C4-C5-S6-O7 57°; C5-S6-N9-C10 -74°; S6-N9-C10-C11 -42°; C1 on C2 equatorial; S6 on C5 axial", "relative_energy_kcal_per_mol": 0.52}
{"conformer": "3", "shape": "C4-C5-S6-O7 -48°; C5-S6-N9-C10 86°; S6-N9-C10-C11 134°; C1 on C2 equatorial; S6 on C5 axial", "relative_energy_kcal_per_mol": 2.08}
{"conformer": "4", "shape": "C4-C5-S6-O7 -57°; C5-S6-N9-C10 -111°; S6-N9-C10-C11 -121°; C1 on C2 equatorial; S6 on C5 axial", "relative_energy_kcal_per_mol": 3.54}
{"conformer": "5", "shape": "C4-C5-S6-O7 58°; C5-S6-N9-C10 -56°; S6-N9-C10-C11 -45°", "relative_energy_kcal_per_mol": 3.54}

C[C@@H]1CC[C@@H](S(=O)(=O)Nc2cc3ccccc3nn2)CC1:

{"conformer": "1", "shape": "C4-C5-S6-O7 70°; C5-S6-N9-C10 -73°; S6-N9-C10-C11 -47°; C1 on C2 equatorial; S6 on C5 equatorial", "relative_energy_kcal_per_mol": 0.00}
{"conformer": "2", "shape": "C4-C5-S6-O7 -64°; C5-S6-N9-C10 -74°; S6-N9-C10-C11 -40°; C1 on C2 equatorial; S6 on C5 equatorial", "relative_energy_kcal_per_mol": 0.03}
{"conformer": "3", "shape": "C4-C5-S6-O7 -171°; C5-S6-N9-C10 94°; S6-N9-C10-C11 -5°; C1 on C2 equatorial; S6 on C5 equatorial", "relative_energy_kcal_per_mol": 0.48}
{"conformer": "4", "shape": "C4-C5-S6-O7 72°; C5-S6-N9-C10 85°; S6-N9-C10-C11 134°; C1 on C2 equatorial; S6 on C5 equatorial", "relative_energy_kcal_per_mol": 1.99}
{"conformer": "5", "shape": "C4-C5-S6-O7 52°; C5-S6-N9-C10 -56°; S6-N9-C10-C11 -47°; C1 on C2 axial; S6 on C5 axial", "relative_energy_kcal_per_mol": 2.53}

C[C@H]1CC[C@@H](S(=O)(=O)c2cccc(S(N)(=O)=O)c2)NC1:

{"conformer": "1", "shape": "C4-C5-S6-O7 168°; C5-S6-C9-C10 -105°; C12-C13-S14-N15 -97°; C13-S14-N15-H33 66°; C1 on C2 axial; S6 on C5 equatorial", "relative_energy_kcal_per_mol": 0.00}
{"conformer": "2", "shape": "C4-C5-S6-O7 170°; C5-S6-C9-C10 83°; C12-C13-S14-N15 -100°; C13-S14-N15-H33 111°; C1 on C2 axial; S6 on C5 equatorial", "relative_energy_kcal_per_mol": 0.75}
{"conformer": "3", "shape": "C4-C5-S6-O7 58°; C5-S6-C9-C10 -97°; C12-C13-S14-N15 -102°; C13-S14-N15-H33 112°; C1 on C2 axial; S6 on C5 equatorial", "relative_energy_kcal_per_mol": 2.97}
{"conformer": "4", "shape": "C4-C5-S6-O7 42°; C5-S6-C9-C10 -80°; C12-C13-S14-N15 167°; C13-S14-N15-H33 119°; C1 on C2 axial; S6 on C5 equatorial", "relative_energy_kcal_per_mol": 4.08}

C[C@H]1CC[C@H](S(=O)(=O)c2nc3cccnc3[nH]2)c2ccccc21:

{"conformer": "1", "shape": "C4-C5-S6-O7 157°; C5-S6-C9-N10 81°", "relative_energy_kcal_per_mol": 0.00}
{"conformer": "2", "shape": "C4-C5-S6-O7 55°; C5-S6-C9-N10 -63°", "relative_energy_kcal_per_mol": 0.42}
{"conformer": "3", "shape": "C4-C5-S6-O7 63°; C5-S6-C9-N10 -66°", "relative_energy_kcal_per_mol": 1.05}

C[C@H]1CC[C@@H](S(C)(=O)=O)N1CN:

{"conformer": "1", "shape": "C4-C5-S6-C7 61°; C5-N10-C11-N12 -61°; N10-C11-N12-H27 144°", "relative_energy_kcal_per_mol": 0.00}
{"conformer": "2", "shape": "C4-C5-S6-C7 61°; C5-N10-C11-N12 111°; N10-C11-N12-H27 57°; hydrogen bond N12-H···O9 2.28 Å", "relative_energy_kcal_per_mol": 0.48}
{"conformer": "3", "shape": "C4-C5-S6-C7 171°; C5-N10-C11-N12 67°; N10-C11-N12-H27 -167°", "relative_energy_kcal_per_mol": 0.79}
{"conformer": "4", "shape": "C4-C5-S6-C7 -73°; C5-N10-C11-N12 -60°; N10-C11-N12-H27 154°", "relative_energy_kcal_per_mol": 1.51}
{"conformer": "5", "shape": "C4-C5-S6-C7 174°; C5-N10-C11-N12 65°; N10-C11-N12-H27 -166°", "relative_energy_kcal_per_mol": 2.88}